Calculated positions (Å), a relaxed molecule. Atoms in the order of the SMILES, hydrogens last

O=C(COc1ccccc1)OO[N+](=O)[O-]

atom x y z
O1 -1.325 -1.856 0.534
C2 -1.633 -0.849 1.075
C3 -0.781 0.057 1.946
O4 0.575 -0.241 1.830
C5 1.205 0.137 0.669
C6 2.572 -0.127 0.626
C7 3.302 0.219 -0.499
C8 2.678 0.827 -1.587
C9 1.317 1.082 -1.534
C10 0.568 0.740 -0.408
O11 -2.901 -0.278 1.013
O12 -3.782 -1.118 0.314
N13 -3.594 -0.885 -1.151
O14 -2.777 -0.083 -1.466
O15 -4.338 -1.581 -1.760
H16 -1.056 -0.131 2.982
H17 -1.006 1.100 1.714
H18 3.036 -0.600 1.479
H19 4.362 0.012 -0.528
H20 3.250 1.092 -2.464
H21 0.818 1.544 -2.373
H22 -0.493 0.939 -0.409